Computed enthalpies of homolysis (isolated molecules, 298.15 K, from a machine-learned potential, ±0.02 eV)

CC(=O)OC1CCC(=O)CC1:

| bond | radicals formed | enthalpy of homolysis (eV) |
| --- | --- | --- |
| C-O | acetyl radical (C[C]=O) + [O]C1CCC(=O)CC1 | 4.379 |
| C-H | CC(=O)O[C]1CCC(=O)CC1 + hydrogen atom ([H]) | 4.336 |
| C-H | CC(=O)OC1[CH]CC(=O)CC1 + hydrogen atom ([H]) | 4.311 |
| C-H | [CH2]C(=O)OC1CCC(=O)CC1 + hydrogen atom ([H]) | 4.270 |
| C-C | methyl radical ([CH3]) + O=[C]OC1CCC(=O)CC1 | 4.080 |
| C-H | CC(=O)OC1C[CH]C(=O)CC1 + hydrogen atom ([H]) | 3.976 |
| C-O | CC([O])=O + O=C1CC[CH]CC1 | 3.929 |

Sc1cnc(Cc2ccccc2)nc1:

| bond | radicals formed | enthalpy of homolysis (eV) |
| --- | --- | --- |
| C-H | Sc1cnc(Cc2[c]cccc2)nc1 + hydrogen atom ([H]) | 4.900 |
| C-H | Sc1cnc(Cc2cc[c]cc2)nc1 + hydrogen atom ([H]) | 4.891 |
| C-H | Sc1cnc(Cc2c[c]ccc2)nc1 + hydrogen atom ([H]) | 4.877 |
| C-H | Sc1[c]nc(Cc2ccccc2)nc1 + hydrogen atom ([H]) | 4.599 |
| C-C | [CH2]c1ncc(S)cn1 + phenyl radical ([c]1ccccc1) | 3.993 |
| C-C | Sc1cn[c]nc1 + benzyl radical ([CH2]c1ccccc1) | 3.930 |
| C-S | sulfanyl radical ([SH]) + [c]1cnc(Cc2ccccc2)nc1 | 3.835 |
| C-H | Sc1cnc([CH]c2ccccc2)nc1 + hydrogen atom ([H]) | 3.545 |
| S-H | [S]c1cnc(Cc2ccccc2)nc1 + hydrogen atom ([H]) | 3.470 |

C=C(C)C1CC(=O)NC1=O:

| bond | radicals formed | enthalpy of homolysis (eV) |
| --- | --- | --- |
| N-H | C=C(C)C1CC(=O)[N]C1=O + hydrogen atom ([H]) | 5.334 |
| C-H | [CH]=C(C)C1CC(=O)NC1=O + hydrogen atom ([H]) | 4.833 |
| C-C | C=[C]C1CC(=O)NC1=O + methyl radical ([CH3]) | 4.344 |
| C-H | C=C(C)C1[CH]C(=O)NC1=O + hydrogen atom ([H]) | 4.119 |
| C-C | C=[C]C + O=C1[CH]CC(=O)N1 | 3.997 |
| C-H | [CH2]C(=C)C1CC(=O)NC1=O + hydrogen atom ([H]) | 3.872 |
| C-H | C=C(C)[C]1CC(=O)NC1=O + hydrogen atom ([H]) | 3.488 |